## Calculated vibrations of CC(C)[C@H]1CCC[C@H]1[N+](=O)[O-], C8H15NO2 (isolated molecules, harmonic)

Harmonic vibrations (cm^-1): 40, 89, 106, 119, 162, 210, 238, 244, 276, 331, 366, 402, 440, 473, 587, 630, 758, 763, 783, 862, 873, 906, 917, 937, 948, 975, 993, 1010, 1035, 1077, 1110, 1150, 1174, 1202, 1220, 1238, 1257, 1282, 1298, 1308, 1329, 1345, 1356, 1359, 1368, 1401, 1407, 1414, 1425, 1483, 1494, 1495, 1504, 1512, 1516, 1524, 1603, 3000, 3019, 3028, 3032, 3063, 3063, 3077, 3100, 3106, 3109, 3118, 3124, 3129, 3135, 3149
Zero-point energy: 602 kJ/mol
Entropy at 298.15 K (vibrations below 60 cm^-1 counted as 60): 434.3 J/(mol K)
Rotational constants (GHz): 1.404, 1.044, 0.752